Effects of one substituent, calculated (gas phase, 298.15 K, ±0.03 eV)

Bond dissociation enthalpy

substituent	molecule	product	bond dissociation enthalpy (eV)
4-methoxyphenyl	COCC(c1ccccc1)c1ccc(OC)cc1	COCC(c1[c]cccc1)c1ccc(OC)cc1 + [H]	4.848
methyl	COCC(C)c1ccccc1	COCC(C)c1[c]cccc1 + [H]	4.854
4-pyridyl	COCC(c1ccccc1)c1ccncc1	COCC(c1[c]cccc1)c1ccncc1 + [H]	4.850
cyclobutyl	COCC(c1ccccc1)C1CCC1	COCC(c1[c]cccc1)C1CCC1 + [H]	4.860
dihydroxyboryl	COCC(B(O)O)c1ccccc1	COCC(B(O)O)c1[c]cccc1 + [H]	4.876
acetoxy	COCC(OC(C)=O)c1ccccc1	COCC(OC(C)=O)c1[c]cccc1 + [H]	4.887
H	COCCc1ccccc1	COCCc1[c]cccc1 + [H]	4.882

substituent	molecule	product	bond dissociation enthalpy (eV)
phenyl	Brc1csc(-c2ccccc2)n1	Brc1[c]sc(-c2ccccc2)n1 + [H]	5.200
hydroxymethyl	OCc1nc(Br)cs1	OCc1nc(Br)[c]s1 + [H]	5.208
carbamoyl	NC(=O)c1nc(Br)cs1	NC(=O)c1nc(Br)[c]s1 + [H]	5.206
mercapto	Sc1nc(Br)cs1	Sc1nc(Br)[c]s1 + [H]	5.209
formyl	O=Cc1nc(Br)cs1	O=Cc1nc(Br)[c]s1 + [H]	5.193
acetyl	CC(=O)c1nc(Br)cs1	CC(=O)c1nc(Br)[c]s1 + [H]	5.193
ethyl	CCc1nc(Br)cs1	CCc1nc(Br)[c]s1 + [H]	5.197
methoxy	COc1nc(Br)cs1	COc1nc(Br)[c]s1 + [H]	5.206
H	Brc1cscn1	Brc1[c]scn1 + [H]	5.212
acetamido	CC(=O)Nc1nc(Br)cs1	CC(=O)Nc1nc(Br)[c]s1 + [H]	5.198
trifluoromethyl	FC(F)(F)c1nc(Br)cs1	FC(F)(F)c1nc(Br)[c]s1 + [H]	5.215
aminomethyl	NCc1nc(Br)cs1	NCc1nc(Br)[c]s1 + [H]	5.152
tert-butyl	CC(C)(C)c1nc(Br)cs1	CC(C)(C)c1nc(Br)[c]s1 + [H]	5.187
cyclopropyl	Brc1csc(C2CC2)n1	Brc1[c]sc(C2CC2)n1 + [H]	5.203
isopropyl	CC(C)c1nc(Br)cs1	CC(C)c1nc(Br)[c]s1 + [H]	5.201
methylsulfonyl	CS(=O)(=O)c1nc(Br)cs1	CS(=O)(=O)c1nc(Br)[c]s1 + [H]	5.211
methyl	Cc1nc(Br)cs1	Cc1nc(Br)[c]s1 + [H]	5.195
vinyl	C=Cc1nc(Br)cs1	C=Cc1nc(Br)[c]s1 + [H]	5.194
amino	Nc1nc(Br)cs1	Nc1nc(Br)[c]s1 + [H]	5.209
chloro	Clc1nc(Br)cs1	Clc1nc(Br)[c]s1 + [H]	5.197

Proton affinity

substituent	molecule	product	proton affinity (eV)
phenyl	CC(=O)Nc1ccnc(-c2ccccc2)n1	CC(=O)Nc1cc[nH+]c(-c2ccccc2)n1	9.884
ethyl	CCc1nccc(NC(C)=O)n1	CCc1nc(NC(C)=O)cc[nH+]1	9.895
methoxycarbonyl	COC(=O)c1nccc(NC(C)=O)n1	COC(=O)c1nc(NC(C)=O)cc[nH+]1	9.849
mercapto	CC(=O)Nc1ccnc(S)n1	CC(=O)Nc1cc[nH+]c(S)n1	9.624
cyano	CC(=O)Nc1ccnc(C#N)n1	CC(=O)Nc1cc[nH+]c(C#N)n1	9.119
hydroxymethyl	CC(=O)Nc1ccnc(CO)n1	CC(=O)Nc1cc[nH+]c(CO)n1	9.890
carboxy	CC(=O)Nc1ccnc(C(=O)O)n1	CC(=O)Nc1cc[nH+]c(C(=O)O)n1	9.576
chloro	CC(=O)Nc1ccnc(Cl)n1	CC(=O)Nc1cc[nH+]c(Cl)n1	9.460
formyl	CC(=O)Nc1ccnc(C=O)n1	CC(=O)Nc1cc[nH+]c(C=O)n1	9.617
methyl	CC(=O)Nc1ccnc(C)n1	CC(=O)Nc1cc[nH+]c(C)n1	9.834
fluoro	CC(=O)Nc1ccnc(F)n1	CC(=O)Nc1cc[nH+]c(F)n1	9.300
bromo	CC(=O)Nc1ccnc(Br)n1	CC(=O)Nc1cc[nH+]c(Br)n1	9.495
trifluoromethyl	CC(=O)Nc1ccnc(C(F)(F)F)n1	CC(=O)Nc1cc[nH+]c(C(F)(F)F)n1	9.305
aminomethyl	CC(=O)Nc1ccnc(CN)n1	CC(=O)Nc1cc[nH+]c(CN)n1	10.148
vinyl	C=Cc1nccc(NC(C)=O)n1	C=Cc1nc(NC(C)=O)cc[nH+]1	9.821
ethynyl	C#Cc1nccc(NC(C)=O)n1	C#Cc1nc(NC(C)=O)cc[nH+]1	9.692
carbamoyl	CC(=O)Nc1ccnc(C(N)=O)n1	CC(=O)Nc1cc[nH+]c(C(N)=O)n1	9.842
H	CC(=O)Nc1ccncn1	CC(=O)Nc1cc[nH+]cn1	9.643
tert-butyl	CC(=O)Nc1ccnc(C(C)(C)C)n1	CC(=O)Nc1cc[nH+]c(C(C)(C)C)n1	9.984
hydroxy	CC(=O)Nc1ccnc(O)n1	CC(=O)Nc1cc[nH+]c(O)n1	9.687